**Proton affinities (computed, gas phase, 298.15 K, ±0.5 kcal/mol)**

N#CC(Cc1ccc(C(F)(F)F)cc1)C1CO1

ion formed: atom | proton affinity (kcal/mol)
- [NH+]#CC(Cc1ccc(C(F)(F)F)cc1)C1CO1: N | 188.7
- N#CC(Cc1ccc(C(F)(F)F)cc1)C1C[OH+]1: O | 184.9

COC(=O)C#Cc1nc(S(=O)(=O)CC#N)ns1

- COC(=O)C#Cc1[nH+]c(S(=O)(=O)CC#N)ns1: N | 200.8
- COC(=[OH+])C#Cc1nc(S(=O)(=O)CC#N)ns1: O | 194.5
- COC(=O)C#Cc1nc(S(=O)(=O)CC#N)[nH+]s1: N | 194.0
- COC(=O)C#Cc1nc(S(=O)(=O)CC#[NH+])ns1: N | 186.8
- COC(=O)C#Cc1nc(S(=O)(=[OH+])CC#N)ns1: O | 184.6
- C[OH+]C(=O)C#Cc1nc(S(=O)(=O)CC#N)ns1: O | 167.0

CCc1cccc(OCOC)c1

- CCc1cccc(OC[OH+]C)c1: O | 194.3
- CCc1cccc([OH+]COC)c1: O | 192.8

CS(=O)(=O)C1CN(CO)CCO1

- CS(=O)(=O)C1C[NH+](CO)CCO1: N | 226.2
- CS(=O)(=O)C1CN(CO)CC[OH+]1: O | 193.9

NCc1coc(C(N)=O)n1

- NCc1coc(C(N)=O)[nH+]1: N | 218.4
- NC(=O)c1nc(C[NH3+])co1: N | 217.6
- NCc1coc(C(N)=[OH+])n1: O | 209.0

CS(=O)(=O)CSCF

- CS(=O)(=[OH+])CSCF: O | 192.5
- CS(=O)(=O)C[SH+]CF: S | 182.2

C#CCC=CC(=O)CS(C)(=O)=O

- C#CCC=CC(=[OH+])CS(C)(=O)=O: O | 201.8

COC(=O)C1CC(Cl)OC1=O

- COC(=O)C1CC(Cl)OC1=[OH+]: O | 200.2
- COC(=[OH+])C1CC(Cl)OC1=O: O | 200.0

NC(=O)CC(N)CO

- NC(=O)CC([NH3+])CO: N | 232.9

CC(=O)OC(CCCO)[N+](=O)[O-]

- CC(=O)OC(CCC[OH2+])[N+](=O)[O-]: O | 201.3
- CC(=[OH+])OC(CCCO)[N+](=O)[O-]: O | 195.8

CSCNC(=O)CN(C)C

- CSCNC(=O)C[NH+](C)C: N | 229.0
- CSCNC(=[OH+])CN(C)C: O | 219.5
- C[SH+]CNC(=O)CN(C)C: S | 205.8

CCCC(=O)Nc1cccc(OC)c1

- CCCC(=[OH+])Nc1cccc(OC)c1: O | 218.2
- CCCC(=O)Nc1cccc([OH+]C)c1: O | 192.0